## Enthalpies of isomers of C10H17NO2 (calculated, isolated molecules, 298.15 K, ±0.2 kcal/mol)

| isomer | relative enthalpy (kcal/mol) |
| --- | --- |
| C=CO[C@H](/C=C/CC(C)=O)N(C)C | 0.6 |
| C=CO[C@H](/C=C\CC(C)=O)N(C)C | 0.0 |